Vibrations, computed (gas phase, harmonic)

CC(C)(C/N=C/c1ccc2ccccc2c1)COc1cccnn1, C20H21N3O

Frequencies (harmonic, cm-1): 23, 29, 42, 58, 68, 84, 96, 132, 167, 186, 187, 206, 225, 229, 258, 264, 275, 297, 326, 339, 374, 380, 398, 402, 429, 465, 481, 490, 521, 532, 540, 554, 609, 624, 630, 636, 657, 749, 757, 774, 781, 784, 809, 822, 838, 839, 874, 901, 908, 926, 935, 939, 957, 963, 973, 975, 988, 996, 999, 1001, 1018, 1034, 1038, 1048, 1055, 1069, 1088, 1117, 1142, 1159, 1167, 1178, 1200, 1213, 1226, 1241, 1243, 1257, 1286, 1293, 1312, 1340, 1348, 1359, 1377, 1394, 1400, 1402, 1405, 1425, 1429, 1432, 1474, 1476, 1487, 1493, 1497, 1506, 1509, 1516, 1522, 1549, 1598, 1621, 1639, 1643, 1677, 1696, 2959, 3015, 3027, 3032, 3044, 3052, 3100, 3103, 3111, 3126, 3144, 3166, 3172, 3173, 3177, 3190, 3192, 3205, 3205, 3206, 3221
Zero-point energy: 232.9 kcal/mol
Entropy at 298.15 K (vibrations below 60 cm^-1 counted as 60): 619.2 J/(mol K)
Rotational constants (GHz): 0.552, 0.155, 0.141

CC(C)(C/N=N/[C@H]1COC[C@@H]1B(O)O)[C@H]1NCCCO1, C12H24BN3O4

Frequencies (harmonic, cm-1): 12, 26, 39, 51, 60, 81, 94, 128, 153, 174, 194, 200, 217, 234, 256, 264, 267, 294, 313, 328, 348, 367, 390, 412, 451, 456, 478, 495, 514, 520, 548, 590, 606, 646, 655, 740, 787, 808, 816, 858, 872, 892, 900, 934, 941, 947, 951, 964, 971, 978, 1001, 1019, 1022, 1030, 1054, 1071, 1076, 1081, 1092, 1112, 1131, 1143, 1150, 1163, 1191, 1200, 1217, 1232, 1241, 1250, 1267, 1273, 1277, 1287, 1312, 1318, 1321, 1353, 1364, 1369, 1373, 1376, 1391, 1393, 1399, 1402, 1403, 1411, 1425, 1449, 1478, 1485, 1492, 1495, 1496, 1507, 1509, 1512, 1513, 1519, 1526, 1605, 2969, 2969, 2981, 3012, 3016, 3028, 3034, 3036, 3037, 3040, 3060, 3088, 3102, 3103, 3107, 3108, 3111, 3114, 3124, 3134, 3136, 3507, 3628, 3904
Zero-point energy: 239.2 kcal/mol
Entropy at 298.15 K (vibrations below 60 cm^-1 counted as 60): 614.4 J/(mol K)
Rotational constants (GHz): 0.686, 0.141, 0.130

CC(C)(C/N=N/[C@H]1COC[C@@H]1B(O)O)[C@@H]1NCCCO1, C12H24BN3O4

Frequencies (harmonic, cm-1): 11, 23, 34, 64, 75, 80, 95, 119, 144, 154, 178, 210, 233, 247, 262, 280, 288, 294, 302, 337, 344, 358, 378, 408, 441, 446, 469, 494, 510, 561, 577, 610, 627, 668, 674, 732, 789, 808, 836, 847, 877, 899, 912, 916, 948, 951, 955, 963, 976, 980, 1005, 1018, 1034, 1040, 1059, 1068, 1077, 1085, 1106, 1129, 1134, 1145, 1156, 1165, 1172, 1197, 1215, 1223, 1228, 1242, 1267, 1272, 1280, 1287, 1298, 1307, 1320, 1344, 1355, 1359, 1364, 1379, 1392, 1395, 1402, 1410, 1420, 1421, 1429, 1442, 1475, 1483, 1488, 1491, 1500, 1505, 1511, 1515, 1519, 1524, 1525, 1605, 2855, 2940, 2982, 3005, 3010, 3019, 3029, 3035, 3047, 3053, 3054, 3094, 3104, 3108, 3114, 3116, 3118, 3122, 3125, 3132, 3136, 3545, 3584, 3849
Zero-point energy: 239.2 kcal/mol
Entropy at 298.15 K (vibrations below 60 cm^-1 counted as 60): 611.4 J/(mol K)
Rotational constants (GHz): 0.756, 0.143, 0.135

CC(C)(C/N=N\[C@H]1COC[C@H]1B(O)O)[C@H]1NCCCO1, C12H24BN3O4

Frequencies (harmonic, cm-1): 19, 39, 48, 64, 72, 93, 109, 121, 149, 185, 193, 226, 258, 268, 276, 288, 289, 308, 320, 331, 344, 354, 394, 426, 463, 478, 479, 491, 541, 555, 587, 599, 625, 666, 707, 733, 758, 794, 823, 830, 862, 871, 895, 913, 929, 944, 946, 950, 958, 973, 978, 986, 1008, 1019, 1039, 1044, 1054, 1068, 1082, 1100, 1110, 1110, 1124, 1150, 1184, 1196, 1212, 1219, 1227, 1241, 1248, 1254, 1271, 1276, 1305, 1314, 1327, 1332, 1348, 1357, 1366, 1374, 1382, 1390, 1394, 1406, 1410, 1415, 1430, 1449, 1477, 1487, 1490, 1494, 1501, 1511, 1515, 1516, 1519, 1521, 1531, 1624, 2986, 2989, 3005, 3031, 3032, 3033, 3034, 3036, 3039, 3084, 3087, 3091, 3096, 3098, 3102, 3105, 3116, 3120, 3130, 3136, 3145, 3491, 3758, 3843
Zero-point energy: 239.5 kcal/mol
Entropy at 298.15 K (vibrations below 60 cm^-1 counted as 60): 601.1 J/(mol K)
Rotational constants (GHz): 0.572, 0.230, 0.186